Bond dissociation enthalpies of NC(=O)c1cc2cccc(N)c2[nH]1, computed (gas phase, 298.15 K, some bonds left out, machine-learned potential, ±0.02 eV):

bond: radicals formed; bond dissociation enthalpy (eV)
- N-H: NC(=O)C1=Cc2cccc(N)c2[N]1 + [H]; 3.709
- C-N: [NH2] + Nc1cccc2cc([C]=O)[nH]c12; 4.344
- N-H: [NH]C(=O)c1cc2cccc(N)c2[nH]1 + [H]; 4.813
- C-C: N[C]=O + Nc1cccc2c[c][nH]c12; 4.815
- C-H: NC(=O)c1cc2c[c]cc(N)c2[nH]1 + [H]; 4.895
- C-H: NC(=O)c1cc2cc[c]c(N)c2[nH]1 + [H]; 4.926
- C-H: NC(=O)c1cc2[c]ccc(N)c2[nH]1 + [H]; 4.945
- C-H: NC(=O)c1[c]c2cccc(N)c2[nH]1 + [H]; 5.161